**Reaction enthalpies from bond strengths (computed, gas phase, 298.15 K, bond dissociation enthalpies in kcal/mol, from a machine-learned potential, ±0.5 kcal/mol)**

COc1ccc(F)nc1 + Cl -> COc1cnc(F)cc1Cl + [H][H]; broken C-H in COc1ccc(F)nc1 113.3, Cl-H in Cl 103.0; formed C-Cl in COc1cnc(F)cc1Cl 95.1, H-H in [H][H] 104.1; ΔH 216.3 - 199.2 = 17.1 kcal/mol